Enthalpies of isomers (computed, gas phase, 298.15 K)

C9H13NO3 (±2 kJ/mol):

| isomer | relative enthalpy (kJ/mol) |
| --- | --- |
| O=C(O)N1CC[C@@H](C2CC2)CC1=O | 0.0 |
| C=CCC(=O)CCC(=O)NC(C)=O | 32.2 |
| CC(=O)N/C(=C\CC(=O)O)C1CC1 | 74.4 |
| C=C[C@@H](OC(=O)CC(=C)C)C(N)=O | 83.3 |

C11H14N2S (±1 kJ/mol):

| isomer | relative enthalpy (kJ/mol) |
| --- | --- |
| c1ncc2c(n1)CC[C@@H]1SCC[C@H]1C2 | 0.0 |
| c1ncc2c(n1)CC[C@@H]1SCC[C@@H]1C2 | 3.3 |

C5H6FNO2 (±1.7 kJ/mol):

| isomer | relative enthalpy (kJ/mol) |
| --- | --- |
| O=CN1C[C@@H](F)CC1=O | 0.0 |
| C#CCN(CF)C(=O)O | 166.4 |
| CC#CN(CF)C(=O)O | 172.3 |
| O=C[C@@H]1CC(=O)N(F)C1 | 262.6 |

C13H17NO2 (±3 kJ/mol):

| isomer | relative enthalpy (kJ/mol) |
| --- | --- |
| CC(=O)c1cccc(NC(=O)CC(C)C)c1 | 0.0 |
| CC(=O)Nc1cccc(C(=O)CC(C)C)c1 | 2.8 |
| CC(C)CC(=O)/C=C(\O)c1ccc(N)cc1 | 32.8 |
| CC(=O)N[C@@H]1CO[C@H](Cc2ccccc2)C1 | 37.2 |
| CC(C)(C)CC(O)(O)c1ccc(C#N)cc1 | 56.6 |
| Nc1ccc(C[C@@H](C(=O)O)C2CCC2)cc1 | 65.4 |

C8H15O3P (±0.9 kJ/mol):

| isomer | relative enthalpy (kJ/mol) |
| --- | --- |
| COCC(=O)/C=C\[C@@H](O)P(C)C | 0.0 |
| COCC(=O)/C=C/[C@@H](O)P(C)C | 1.2 |

C12H12N2O (±1 kJ/mol):

| isomer | relative enthalpy (kJ/mol) |
| --- | --- |
| CC#C[C@@H]1NC(=O)[C@H]1c1ccc(N)cc1 | 0.0 |
| CC#C[C@@H]1NC(=O)[C@@H]1c1ccc(N)cc1 | 0.6 |

C7H11NO3 (±0.9 kJ/mol):

| isomer | relative enthalpy (kJ/mol) |
| --- | --- |
| C=CCC/C(CC(=O)O)=N/O | 0.0 |
| C=CCC/C(CC(=O)O)=N\O | 2.3 |

C13H11NO2 (±3 kJ/mol):

| isomer | relative enthalpy (kJ/mol) |
| --- | --- |
| O=C(O)c1ccc(Cc2ccccc2)cn1 | 0.0 |
| CC(=O)Oc1cccc(-c2ccccc2)n1 | 20.1 |
| COC(=O)c1cccc(-c2ccccc2)n1 | 43.1 |
| COC(=O)c1ccc(-c2ccccc2)cn1 | 50.0 |